Geometry and vibrations, calculated (isolated molecules, Å, at the energy minimum):

NC/C=C/C=C\Cl, C5H8ClN

Vibrational wavenumbers, cm⁻¹: 68, 92, 154, 217, 236, 305, 334, 456, 601, 620, 712, 780, 801, 868, 928, 938, 951, 1008, 1119, 1154, 1183, 1221, 1285, 1325, 1367, 1390, 1398, 1482, 1634, 1668, 1707, 3031, 3064, 3133, 3165, 3182, 3233, 3507, 3592
Zero-point energy: 322.5 kJ/mol
Entropy at 298.15 K (vibrations below 60 cm^-1 counted as 60): 374.4 J/(mol K)
Rotational constants (GHz): 4.599, 0.890, 0.752

15
NC/C=C/C=C\Cl C5H8ClN
N 0.15 -1.76 -1.81
C 1.18 -1.51 -0.82
C 0.93 -0.42 0.19
C -0.17 0.34 0.25
C -0.34 1.37 1.25
C -1.41 2.17 1.38
Cl -2.78 2.10 0.33
H -0.73 -2.01 -1.36
H -0.03 -0.93 -2.36
H 2.11 -1.29 -1.35
H 1.37 -2.44 -0.28
H 1.72 -0.27 0.92
H -0.97 0.20 -0.46
H 0.45 1.52 1.97
H -1.49 2.93 2.14

COc1ccc([C@H]2CC[C@@H](CO)C2=O)cc1, C13H16O3

Vibrational wavenumbers, cm⁻¹: 20, 42, 62, 99, 110, 162, 169, 213, 218, 256, 284, 310, 339, 380, 401, 424, 440, 494, 524, 537, 553, 601, 626, 639, 665, 722, 739, 811, 828, 828, 852, 890, 932, 950, 953, 975, 1003, 1029, 1042, 1072, 1083, 1088, 1118, 1136, 1166, 1176, 1182, 1190, 1202, 1212, 1217, 1226, 1264, 1278, 1296, 1316, 1334, 1338, 1346, 1353, 1366, 1387, 1450, 1455, 1480, 1501, 1507, 1513, 1518, 1520, 1555, 1627, 1661, 1776, 2992, 3022, 3025, 3046, 3055, 3072, 3091, 3091, 3112, 3118, 3159, 3188, 3192, 3208, 3220, 3759
Zero-point energy: 708.1 kJ/mol
Entropy at 298.15 K (vibrations below 60 cm^-1 counted as 60): 504.0 J/(mol K)
Rotational constants (GHz): 1.051, 0.272, 0.254

32
COc1ccc([C@H]2CC[C@@H](CO)C2=O)cc1 C13H16O3
C 3.63 2.01 3.07
O 2.62 2.55 2.24
C 1.66 1.69 1.80
C 1.61 0.33 2.13
C 0.57 -0.45 1.62
C -0.42 0.08 0.81
C -1.52 -0.83 0.29
C -2.65 -0.15 -0.48
C -2.16 -0.09 -1.93
C -1.48 -1.44 -2.14
C -0.41 -1.50 -3.21
O 0.09 -2.81 -3.39
C -0.92 -1.77 -0.76
O -0.10 -2.63 -0.54
C -0.35 1.44 0.49
C 0.68 2.24 0.98
H 4.20 1.24 2.56
H 4.28 2.84 3.32
H 3.20 1.60 3.99
H 2.35 -0.12 2.76
H 0.54 -1.50 1.87
H -1.88 -1.44 1.12
H -3.54 -0.77 -0.43
H -2.91 0.83 -0.07
H -1.43 0.71 -2.06
H -2.97 0.08 -2.64
H -2.23 -2.21 -2.36
H 0.39 -0.80 -2.95
H -0.83 -1.19 -4.17
H 0.36 -3.12 -2.52
H -1.09 1.90 -0.14
H 0.73 3.29 0.74

CNc1ccc2c(NC)nc(C(C)(C)C)cc2n1, C14H20N4

Vibrational wavenumbers, cm⁻¹: 37, 54, 74, 119, 123, 138, 146, 157, 170, 188, 220, 232, 265, 270, 273, 303, 306, 323, 330, 334, 350, 394, 410, 435, 464, 471, 500, 522, 576, 633, 667, 671, 694, 738, 768, 788, 806, 827, 846, 874, 949, 954, 959, 963, 971, 993, 1027, 1050, 1054, 1102, 1114, 1148, 1157, 1158, 1177, 1191, 1216, 1228, 1245, 1267, 1294, 1298, 1345, 1387, 1389, 1395, 1415, 1422, 1442, 1451, 1474, 1478, 1482, 1486, 1488, 1496, 1496, 1498, 1505, 1510, 1517, 1525, 1532, 1550, 1575, 1627, 1649, 1660, 3026, 3027, 3028, 3032, 3036, 3098, 3100, 3107, 3109, 3110, 3112, 3126, 3129, 3148, 3149, 3177, 3195, 3231, 3645, 3662
Zero-point energy: 855.7 kJ/mol
Entropy at 298.15 K (vibrations below 60 cm^-1 counted as 60): 563.9 J/(mol K)
Rotational constants (GHz): 0.630, 0.281, 0.203

38
CNc1ccc2c(NC)nc(C(C)(C)C)cc2n1 C14H20N4
C 1.32 5.04 0.79
N 0.75 4.68 -0.50
C 0.31 3.41 -0.73
C -0.42 3.15 -1.93
C -0.81 1.87 -2.19
C -0.49 0.84 -1.27
C -0.82 -0.54 -1.43
N -1.50 -0.95 -2.56
C -1.66 -2.37 -2.81
N -0.55 -1.46 -0.53
C 0.10 -1.09 0.62
C 0.33 -2.23 1.59
C -1.03 -2.81 1.99
C 1.07 -1.78 2.84
C 1.15 -3.32 0.89
C 0.50 0.20 0.85
C 0.21 1.20 -0.10
N 0.61 2.48 0.16
H 2.21 4.44 0.98
H 0.62 4.87 1.61
H 1.59 6.09 0.76
H 0.32 5.41 -1.03
H -0.66 3.95 -2.61
H -1.39 1.66 -3.08
H -1.35 -0.38 -3.37
H -0.70 -2.89 -2.87
H -2.20 -2.49 -3.75
H -2.23 -2.82 -2.01
H -1.63 -2.06 2.51
H -0.89 -3.66 2.67
H -1.58 -3.15 1.11
H 2.05 -1.37 2.61
H 1.21 -2.63 3.51
H 0.50 -1.02 3.39
H 1.30 -4.16 1.56
H 0.64 -3.66 -0.00
H 2.13 -2.94 0.60
H 1.02 0.49 1.75

O/N=C/n1nc(F)cc1F, C4H3F2N3O

Vibrational wavenumbers, cm⁻¹: 52, 114, 139, 225, 314, 338, 365, 371, 428, 430, 582, 604, 644, 687, 770, 788, 892, 939, 1006, 1036, 1172, 1210, 1261, 1300, 1432, 1479, 1536, 1585, 1646, 1718, 3198, 3304, 3847
Zero-point energy: 211.8 kJ/mol
Entropy at 298.15 K (vibrations below 60 cm^-1 counted as 60): 385.6 J/(mol K)
Rotational constants (GHz): 3.080, 0.802, 0.636

13
O/N=C/n1nc(F)cc1F C4H3F2N3O
O 1.17 -2.72 1.72
N 1.12 -1.70 0.77
C 0.06 -1.02 0.93
N -0.23 0.06 0.11
N -1.41 0.72 0.32
C -1.40 1.67 -0.57
F -2.41 2.52 -0.65
C -0.26 1.69 -1.40
C 0.45 0.63 -0.91
F 1.62 0.16 -1.29
H 1.99 -3.16 1.50
H -0.70 -1.21 1.68
H -0.00 2.36 -2.20

CN(C)[C@H]1N[C@H]1CCO, C6H14N2O

Vibrational wavenumbers, cm⁻¹: 14, 102, 145, 192, 224, 235, 256, 283, 361, 375, 397, 499, 546, 614, 741, 777, 804, 874, 886, 944, 996, 1046, 1064, 1083, 1110, 1126, 1135, 1150, 1179, 1203, 1224, 1248, 1265, 1280, 1303, 1331, 1383, 1395, 1411, 1444, 1452, 1479, 1483, 1492, 1504, 1507, 1522, 1530, 1536, 2975, 2981, 2983, 3032, 3061, 3074, 3080, 3092, 3095, 3137, 3141, 3143, 3454, 3483
Zero-point energy: 543.6 kJ/mol
Entropy at 298.15 K (vibrations below 60 cm^-1 counted as 60): 402.4 J/(mol K)
Rotational constants (GHz): 2.145, 1.344, 1.129

23
CN(C)[C@H]1N[C@H]1CCO C6H14N2O
C 1.70 1.16 0.25
N 0.36 0.76 0.68
C -0.08 1.56 1.82
C 0.35 -0.64 1.01
N -0.93 -1.35 1.01
C 0.07 -1.65 -0.04
C -0.17 -1.35 -1.51
C -1.38 -0.49 -1.87
O -1.21 0.88 -1.62
H 1.68 2.22 -0.03
H 2.00 0.58 -0.61
H 2.43 1.02 1.05
H -0.12 2.60 1.53
H -1.08 1.24 2.12
H 0.60 1.45 2.67
H 1.01 -0.91 1.83
H -1.63 -0.73 0.62
H 0.54 -2.61 0.13
H -0.32 -2.32 -2.00
H 0.72 -0.92 -1.95
H -2.27 -0.89 -1.37
H -1.55 -0.59 -2.95
H -0.72 0.97 -0.78

O=C(Nc1cncnc1)Nc1cnc2c(n1)CC2, C11H10N6O

Vibrational wavenumbers, cm⁻¹: 25, 31, 68, 72, 87, 165, 184, 204, 236, 238, 296, 338, 388, 416, 419, 456, 503, 547, 569, 582, 592, 630, 700, 724, 741, 746, 753, 774, 783, 787, 856, 892, 898, 909, 916, 977, 991, 1001, 1040, 1045, 1057, 1084, 1138, 1142, 1182, 1185, 1197, 1201, 1216, 1237, 1266, 1312, 1326, 1331, 1376, 1396, 1455, 1466, 1469, 1483, 1506, 1519, 1574, 1592, 1628, 1651, 1656, 1777, 3078, 3082, 3132, 3144, 3148, 3169, 3199, 3245, 3420, 3628
Zero-point energy: 557.7 kJ/mol
Entropy at 298.15 K (vibrations below 60 cm^-1 counted as 60): 504.5 J/(mol K)
Rotational constants (GHz): 0.947, 0.212, 0.173

28
O=C(Nc1cncnc1)Nc1cnc2c(n1)CC2 C11H10N6O
O -1.30 -2.32 -2.08
C -0.79 -1.43 -1.43
N -0.82 -1.31 -0.08
C -1.46 -2.19 0.80
C -2.16 -3.34 0.45
N -2.73 -4.11 1.38
C -2.60 -3.73 2.65
N -1.95 -2.66 3.09
C -1.38 -1.90 2.16
N -0.09 -0.42 -2.10
C 0.59 0.70 -1.65
C 1.20 1.53 -2.63
N 1.88 2.64 -2.35
C 1.91 2.88 -1.04
C 1.33 2.07 -0.09
N 0.64 0.96 -0.34
C 1.77 2.94 1.07
C 2.45 3.86 -0.02
H -0.34 -0.50 0.31
H -2.27 -3.63 -0.58
H -3.06 -4.36 3.39
H -0.85 -1.02 2.51
H -0.10 -0.58 -3.10
H 1.11 1.26 -3.68
H 2.47 2.46 1.76
H 0.97 3.41 1.63
H 3.54 3.92 0.05
H 2.04 4.86 -0.08